# Calculated vibrations (gas phase, harmonic)

## CC(=O)OC(=O)CC(F)(F)F, C5H5F3O3

Harmonic vibrations (cm^-1): 39, 63, 69, 85, 108, 167, 200, 298, 339, 384, 428, 506, 540, 554, 580, 624, 659, 745, 814, 875, 932, 977, 1030, 1068, 1101, 1193, 1202, 1252, 1295, 1318, 1390, 1412, 1467, 1479, 1486, 1828, 1857, 3069, 3108, 3146, 3173, 3188
Zero-point energy: 65.8 kcal/mol
Entropy at 298.15 K (vibrations below 60 cm^-1 counted as 60): 439.2 J/(mol K)
Rotational constants (GHz): 1.569, 0.887, 0.717

## CC(=O)OC(=O)CC1CC1, C7H10O3

Harmonic vibrations (cm^-1): 24, 58, 68, 79, 95, 167, 193, 312, 348, 368, 458, 529, 592, 617, 680, 780, 816, 830, 868, 902, 938, 973, 1023, 1031, 1056, 1067, 1080, 1082, 1136, 1168, 1202, 1231, 1265, 1283, 1348, 1412, 1439, 1459, 1479, 1480, 1487, 1523, 1803, 1872, 3035, 3068, 3106, 3144, 3144, 3150, 3185, 3187, 3232, 3246
Zero-point energy: 101.7 kcal/mol
Entropy at 298.15 K (vibrations below 60 cm^-1 counted as 60): 435.1 J/(mol K)
Rotational constants (GHz): 2.619, 0.775, 0.688

## CC(=O)OC(=O)CCl, C4H5ClO3

Harmonic vibrations (cm^-1): 61, 76, 83, 114, 206, 236, 352, 433, 510, 572, 647, 658, 772, 835, 927, 982, 1028, 1071, 1157, 1222, 1266, 1303, 1411, 1460, 1478, 1486, 1831, 1848, 3068, 3120, 3144, 3188, 3192
Zero-point energy: 56.8 kcal/mol
Entropy at 298.15 K (vibrations below 60 cm^-1 counted as 60): 392.5 J/(mol K)
Rotational constants (GHz): 2.042, 1.553, 1.087